**Computed conformers (isolated molecules, atoms numbered as in the SMILES, hydrogens last, from a machine-learned potential, ±0.004 eV)**

**C(/CCc1ccccc1)=N\Cc1ccccc1**

conformer: shape | energy above the lowest (eV)
1: N10-C1-C2-C3 -123°; C1-C2-C3-C4 58°; C2-C3-C4-C5 -112°; C1-N10-C11-C12 -119°; N10-C11-C12-C13 -154° | 0.000
2: N10-C1-C2-C3 25°; C1-C2-C3-C4 68°; C2-C3-C4-C5 78°; C1-N10-C11-C12 116°; N10-C11-C12-C13 -97° | 0.012
3: N10-C1-C2-C3 -114°; C1-C2-C3-C4 63°; C2-C3-C4-C5 -100°; C1-N10-C11-C12 -115°; N10-C11-C12-C13 -17° | 0.023
4: N10-C1-C2-C3 74°; C1-C2-C3-C4 58°; C2-C3-C4-C5 -97°; C1-N10-C11-C12 105°; N10-C11-C12-C13 -116° | 0.026
5: N10-C1-C2-C3 -122°; C1-C2-C3-C4 -61°; C2-C3-C4-C5 113°; C1-N10-C11-C12 117°; N10-C11-C12-C13 -133° | 0.083

**CC(=O)CCC[C@H](Br)OC(C)=O**

1: C1-C2-C4-C5 -167°; C2-C4-C5-C6 65°; C4-C5-C6-C7 55°; C5-C6-C7-Br8 178°; C6-C7-O9-C10 -146° | 0.000
2: C1-C2-C4-C5 179°; C2-C4-C5-C6 179°; C4-C5-C6-C7 178°; C5-C6-C7-Br8 -176°; C6-C7-O9-C10 -155° | 0.007
3: C1-C2-C4-C5 -180°; C2-C4-C5-C6 174°; C4-C5-C6-C7 59°; C5-C6-C7-Br8 -180°; C6-C7-O9-C10 -137° | 0.012
4: C1-C2-C4-C5 171°; C2-C4-C5-C6 -72°; C4-C5-C6-C7 153°; C5-C6-C7-Br8 61°; C6-C7-O9-C10 -82° | 0.022
5: C1-C2-C4-C5 -90°; C2-C4-C5-C6 -57°; C4-C5-C6-C7 -54°; C5-C6-C7-Br8 -59°; C6-C7-O9-C10 -158° | 0.025

**CCOCC(=O)Nc1cc2snc(O)c2cc1N**

1: C1-C2-O3-C4 172°; C2-O3-C4-C5 -84°; O3-C4-C5-O6 167°; C4-C5-N7-C8 176°; C5-N7-C8-C9 -6°; hydrogen bond N7-H···O3 2.11 Å | 0.000
2: C1-C2-O3-C4 -175°; C2-O3-C4-C5 85°; O3-C4-C5-O6 -167°; C4-C5-N7-C8 173°; C5-N7-C8-C9 -131°; hydrogen bond N7-H···O3 2.13 Å; hydrogen bond N18-H···O6 1.93 Å | 0.008
3: C1-C2-O3-C4 -175°; C2-O3-C4-C5 82°; O3-C4-C5-O6 -165°; C4-C5-N7-C8 176°; C5-N7-C8-C9 -12° | 0.019
4: C1-C2-O3-C4 -77°; C2-O3-C4-C5 178°; O3-C4-C5-O6 176°; C4-C5-N7-C8 -177°; C5-N7-C8-C9 11°; hydrogen bond N7-H···O3 2.05 Å | 0.047
5: C1-C2-O3-C4 -69°; C2-O3-C4-C5 101°; O3-C4-C5-O6 -165°; C4-C5-N7-C8 176°; C5-N7-C8-C9 -9° | 0.079

**C=C[C@H](C=O)c1ccc(C(F)(F)F)cc1**

1: C1-C2-C3-C4 136°; C2-C3-C4-O5 -1°; C2-C3-C6-C7 -107°; C8-C9-C10-F11 -89° | 0.000
2: C1-C2-C3-C4 -124°; C2-C3-C4-O5 -11°; C2-C3-C6-C7 -108°; C8-C9-C10-F11 -87° | 0.014
3: C1-C2-C3-C4 -124°; C2-C3-C4-O5 -11°; C2-C3-C6-C7 -108°; C8-C9-C10-F11 -152° | 0.014
4: C1-C2-C3-C4 -19°; C2-C3-C4-O5 116°; C2-C3-C6-C7 -142°; C8-C9-C10-F11 -86° | 0.015
5: C1-C2-C3-C4 132°; C2-C3-C4-O5 -130°; C2-C3-C6-C7 -106°; C8-C9-C10-F11 -28° | 0.039

**C#C[C@H]1C[C@@H](C(C)=O)CCC1=O**

conformer: shape; energy above the lowest (eV)
1: C4-C5-C6-C7 -51°; 0.000
2: C4-C5-C6-C7 -153°; 0.055
3: C4-C5-C6-C7 43°; 0.078
4: C4-C5-C6-C7 145°; 0.114

**C#CC[C@H]1C(=O)N[C@H]1OC**

conformer: shape | energy above the lowest (eV)
1: C2-C3-C4-C5 176°; N7-C8-O9-C10 -164° | 0.000
2: C2-C3-C4-C5 -180°; N7-C8-O9-C10 -76° | 0.012
3: C2-C3-C4-C5 78°; N7-C8-O9-C10 -73° | 0.058